Computed deprotonation enthalpies (isolated molecules, 298.15 K, ±0.5 kcal/mol):

**FCOc1ccn[nH]1**

| ion formed | atom | deprotonation enthalpy (kcal/mol) |
| --- | --- | --- |
| FCOc1ccn[n-]1 | N | 345.6 |

**OC1CCC(O)C1**

| ion formed | atom | deprotonation enthalpy (kcal/mol) |
| --- | --- | --- |
| [O-]C1CCC(O)C1 | O | 361.2 |

**CCOC(=O)CCN**

| ion formed | atom | deprotonation enthalpy (kcal/mol) |
| --- | --- | --- |
| CCOC(=O)[CH-]CN | C | 370.0 |
| CCOC(=O)CC[NH-] | N | 391.5 |

**CC(=O)CCCC(C)=O**

| ion formed | atom | deprotonation enthalpy (kcal/mol) |
| --- | --- | --- |
| CC(=O)[CH-]CCC(C)=O | C | 359.6 |
| [CH2-]C(=O)CCCC(C)=O | C | 362.7 |